Geometry and vibrations (calculated, isolated molecules, Å, at the energy minimum)

**CC(C)(C)[C@@H]1CCC[C@H]([C@@H](N)CO)[C@@]1(Br)NO, C12H25BrN2O2**

42
CC(C)(C)[C@@H]1CCC[C@H]([C@@H](N)CO)[C@@]1(Br)NO C12H25BrN2O2
H -2.4735 1.6638 2.3638
H -1.0194 2.5079 1.1459
H -2.9362 2.3548 -0.0683
H -2.5766 -1.8199 0.9770
H 3.2787 0.4177 -2.2013
H -1.1975 -2.1200 -0.4648
Br -0.5718 -0.1745 -2.2637
C -0.4443 1.9037 0.4452
H 2.9060 1.4020 -0.1458
C -3.0246 -1.0553 0.3421
H -2.4756 -0.0583 2.7586
N -0.2383 -1.9039 -0.2328
O 4.4025 -2.3716 -1.1300
C 2.3551 -1.0795 -1.1322
C 1.0410 2.1012 0.6925
H -0.6864 2.2666 -0.5564
C -2.4455 0.3354 0.6211
C 1.8324 1.2886 -0.3148
H -4.0929 -1.0334 0.5624
H -4.2254 1.1747 -0.2422
H -3.9393 0.7147 2.1416
H 0.5396 -2.8980 1.1779
O -0.1420 -2.2214 1.1692
H 1.6605 -0.5017 0.8042
H 1.6210 1.6629 -1.3196
C 3.5662 -1.5607 -0.3404
H 1.7817 -1.9583 -1.4214
C 1.4685 -0.1869 -0.2301
C -2.8521 0.6887 2.0585
C -0.0428 -0.4550 -0.3800
H -2.8657 1.1563 -1.3630
H 4.1187 -0.6925 0.0469
H 1.2953 1.7846 1.7082
H 2.1258 -0.3678 -3.0416
N 2.8688 -0.4921 -2.3689
H 1.2952 3.1589 0.6118
C -3.1469 1.3181 -0.3247
C -0.8784 0.4381 0.5714
H -2.9298 -1.3337 -0.7089
H -0.5362 0.0861 1.5515
H 3.2411 -2.1519 0.5164
H 4.3431 -1.9886 -2.0151

Vibrational wavenumbers, cm⁻¹: 49, 54, 80, 102, 108, 135, 149, 166, 169, 210, 228, 233, 260, 265, 287, 298, 303, 311, 332, 342, 349, 366, 370, 393, 420, 434, 477, 488, 503, 520, 528, 577, 619, 652, 659, 769, 831, 850, 880, 885, 899, 906, 924, 945, 950, 956, 964, 1000, 1005, 1020, 1037, 1054, 1063, 1085, 1099, 1113, 1117, 1142, 1160, 1181, 1192, 1206, 1223, 1245, 1262, 1279, 1291, 1292, 1303, 1330, 1336, 1353, 1361, 1373, 1382, 1392, 1393, 1395, 1401, 1404, 1432, 1438, 1455, 1478, 1486, 1495, 1496, 1502, 1508, 1513, 1514, 1517, 1534, 1544, 1659, 2963, 2995, 3015, 3022, 3023, 3026, 3029, 3040, 3043, 3071, 3072, 3081, 3092, 3096, 3102, 3104, 3109, 3113, 3114, 3138, 3511, 3562, 3601, 3724, 3820
Zero-point energy: 10.211 eV
Entropy at 298.15 K (vibrations below 60 cm^-1 counted as 60): 577.4 J/(mol K)
Rotational constants (GHz): 0.571, 0.266, 0.255

**CC(C)(C)[C@@H]1CCC[C@@H](CC(=O)[C@H]2O[C@]2(F)/C=N/O)S1, C14H22FNO3S**

42
CC(C)(C)[C@@H]1CCC[C@@H](CC(=O)[C@H]2O[C@]2(F)/C=N/O)S1 C14H22FNO3S
H -0.5205 -3.4400 0.2950
H 0.8661 0.1556 1.3989
O -1.1316 1.9938 0.6945
H -1.5109 1.8720 -1.9010
O -4.3697 3.6989 -4.0670
C -1.8563 -0.2847 0.7806
F -4.4539 1.0257 -0.5230
C -1.1185 -1.4087 0.0332
C 3.5111 0.3926 1.7456
C -2.1616 1.2834 -1.2686
C 1.4104 -0.5802 0.7963
C -3.5928 1.2796 -1.5438
C 2.7730 0.0612 0.4459
H 3.7860 -0.5014 2.3031
O -2.8447 0.1796 -1.9297
H 4.5734 -0.3602 -0.6600
H -1.8378 -2.9398 1.3508
C 3.6421 -0.8664 -0.4018
H 0.2457 -3.3047 2.6126
C 0.1204 -2.3787 2.0496
C 2.5419 1.3729 -0.3077
H 2.9017 1.0285 2.3898
H -2.9208 -0.5254 0.8153
H -3.8068 4.4320 -4.3273
H 4.4306 0.9314 1.5149
C 1.4864 -1.8986 1.5633
H 2.1347 -1.7759 2.4326
S 0.4312 -0.8373 -0.7238
H 2.1087 1.2021 -1.2922
N -3.6312 3.0822 -3.0680
H -1.4949 -0.1819 1.8015
H 1.9362 -2.6602 0.9225
H 3.1413 -1.1463 -1.3286
H -5.2443 1.7885 -2.9376
H 3.8985 -1.7792 0.1361
C -0.8810 -2.6245 0.9247
H 1.8659 2.0262 0.2469
C -4.2567 2.0809 -2.5951
H -0.2798 -1.6473 2.7564
H 3.4913 1.8929 -0.4418
C -1.6664 1.0632 0.1350
H -1.7167 -1.7020 -0.8279

Vibrational wavenumbers, cm⁻¹: 20, 30, 33, 46, 59, 86, 101, 116, 124, 141, 167, 188, 210, 236, 247, 257, 266, 282, 308, 321, 334, 348, 359, 383, 403, 410, 432, 440, 455, 461, 488, 513, 526, 557, 580, 596, 650, 720, 730, 768, 775, 820, 858, 881, 886, 918, 937, 946, 951, 957, 964, 964, 996, 998, 1015, 1045, 1048, 1064, 1069, 1087, 1107, 1125, 1157, 1192, 1199, 1212, 1217, 1260, 1271, 1279, 1283, 1292, 1298, 1303, 1315, 1337, 1348, 1360, 1380, 1391, 1398, 1404, 1407, 1433, 1439, 1474, 1478, 1486, 1486, 1492, 1494, 1504, 1510, 1512, 1515, 1526, 1702, 1766, 3013, 3022, 3027, 3029, 3032, 3032, 3037, 3059, 3071, 3080, 3088, 3092, 3100, 3103, 3107, 3113, 3116, 3119, 3128, 3150, 3190, 3835
Zero-point energy: 9.513 eV
Entropy at 298.15 K (vibrations below 60 cm^-1 counted as 60): 632.7 J/(mol K)
Rotational constants (GHz): 0.572, 0.164, 0.144

**CC(C)(C)[C@@H]1CCC[C@@H](CC(=O)[C@H]2O[C@]2(F)/C=N\O)S1, C14H22FNO3S**

42
CC(C)(C)[C@@H]1CCC[C@@H](CC(=O)[C@H]2O[C@]2(F)/C=N\O)S1 C14H22FNO3S
C 0.7536 2.1799 -1.5535
C -0.3946 -2.2112 -0.5188
H 2.7285 -2.9293 0.8295
H 1.5274 -1.8637 1.5217
N -4.5975 2.4153 2.4187
C -2.6991 0.9983 1.6330
C 1.3839 -0.0634 -0.5995
O -5.2346 1.2149 2.6998
H 1.9046 0.3802 -3.3234
H 3.4634 0.2526 -2.5040
C 2.5871 0.8861 -2.6413
C 2.4513 -1.1016 -0.2648
O -3.1434 -1.5599 -0.6753
C -3.2706 -0.3044 1.2748
O -2.6515 -0.0211 2.5584
C -1.1807 -1.7297 0.6935
F -1.4875 1.3203 1.0993
H 2.8747 -1.4953 -1.1916
C 1.9093 -2.2557 0.5744
C 0.8210 -3.0489 -0.1388
H -1.3435 -2.5596 1.3933
H 1.1403 3.1169 -1.9571
H -0.6496 -0.9677 1.2587
C 1.9104 1.2081 -1.3097
H 3.2092 2.8612 -0.8301
C 2.9189 1.9054 -0.3924
H 2.4844 2.1035 0.5891
H 0.2279 2.3979 -0.6227
H 3.8257 1.3187 -0.2554
H -2.9138 3.1774 1.6857
H 0.4912 -3.8755 0.4968
H 1.2347 -3.4846 -1.0502
H 3.2600 -0.6216 0.2889
H -1.0630 -2.8041 -1.1432
H 2.9176 1.8114 -3.1152
H 0.0291 1.7790 -2.2603
H -4.3440 -0.4235 1.3026
H 0.9222 0.2761 0.3344
H -6.0799 1.5074 3.0480
C -3.4320 2.2603 1.9253
S 0.0611 -0.8251 -1.6032
C -2.5520 -1.2249 0.3246

Vibrational wavenumbers, cm⁻¹: 24, 29, 30, 49, 66, 83, 99, 115, 126, 161, 183, 199, 228, 241, 243, 256, 272, 278, 317, 324, 336, 352, 365, 382, 385, 410, 435, 452, 459, 473, 510, 515, 551, 576, 621, 639, 678, 705, 717, 775, 812, 840, 860, 869, 881, 895, 934, 936, 951, 951, 963, 968, 969, 994, 1019, 1027, 1046, 1052, 1066, 1092, 1116, 1127, 1172, 1186, 1192, 1198, 1206, 1227, 1260, 1273, 1283, 1287, 1305, 1308, 1330, 1345, 1347, 1380, 1389, 1397, 1402, 1403, 1406, 1410, 1432, 1457, 1469, 1479, 1486, 1487, 1491, 1493, 1501, 1510, 1515, 1526, 1714, 1771, 3006, 3011, 3020, 3025, 3027, 3030, 3033, 3037, 3070, 3078, 3082, 3086, 3099, 3103, 3107, 3116, 3118, 3121, 3128, 3204, 3210, 3838
Zero-point energy: 9.523 eV
Entropy at 298.15 K (vibrations below 60 cm^-1 counted as 60): 627.1 J/(mol K)
Rotational constants (GHz): 0.496, 0.193, 0.162

**CC(C)(C)[C@@H]1CCC[C@@H](CCCc2ccccc2/C=N/O)C1, C20H31NO**

53
CC(C)(C)[C@@H]1CCC[C@@H](CCCc2ccccc2/C=N/O)C1 C20H31NO
C -1.8989 5.2088 0.0472
C -1.0810 -1.2033 -1.0282
H 0.5245 -0.8756 -2.3948
C 3.7725 -1.1129 1.4470
C 2.3298 -1.2608 1.9310
H 0.3836 -1.7765 1.2515
H 1.8451 0.8470 1.5865
H -0.8149 0.4184 0.3786
C -1.3814 2.6747 -1.0442
C 1.3960 -1.8216 0.8278
H 4.4068 -0.7808 2.2704
C 0.5953 -2.9262 -1.8094
C -2.9362 4.4413 -0.4539
C -1.3755 0.2105 -0.5367
H 0.8822 -4.8262 -0.8348
C -2.6935 3.1731 -0.9959
C 0.6428 -3.7980 -0.5582
C -1.0550 1.2992 -1.5634
O -5.8945 1.8337 -1.9418
H -1.5876 1.0908 -2.4944
H -2.4310 0.2796 -0.2624
H -2.1012 6.1862 0.4608
H -3.9512 4.8110 -0.4370
C -0.3496 3.4659 -0.5347
H 0.2219 5.3123 0.3912
H 3.8562 -0.3765 0.6482
H -1.3517 -1.9036 -0.2362
H 2.8072 -3.1348 2.9496
C 2.3132 -2.1853 3.1505
H 1.2739 0.0693 -0.2382
C -3.8068 2.3737 -1.5174
H -0.1816 -3.2821 -2.4903
H -3.6097 1.4547 -2.0607
H 0.6638 3.0855 -0.5703
C -0.5958 4.7188 0.0076
H 1.6377 -3.9189 1.3400
H 2.6670 -3.3691 0.0271
H -0.3426 -3.8283 -0.0867
C 1.4107 -0.9898 -0.4581
H 2.4353 0.4865 3.2027
C 1.8177 0.1082 2.3867
H 1.5485 -3.0205 -2.3381
H -6.7542 2.2063 -1.7350
H 0.7903 0.0373 2.7490
H -1.7390 -1.4330 -1.8724
C 0.3640 -1.4500 -1.4775
H 0.0074 1.2702 -1.8084
H 2.3961 -1.0858 -0.9238
C 1.6629 -3.2833 0.4555
N -5.0170 2.7450 -1.3414
H 4.1730 -2.0594 1.0828
H 1.2898 -2.3935 3.4693
H 2.8349 -1.7121 3.9834

Vibrational wavenumbers, cm⁻¹: 13, 15, 30, 37, 66, 69, 97, 106, 132, 142, 169, 187, 215, 243, 259, 259, 265, 282, 295, 322, 331, 334, 336, 346, 377, 403, 404, 411, 442, 445, 478, 482, 494, 510, 523, 542, 608, 616, 644, 736, 758, 766, 769, 809, 823, 834, 852, 877, 886, 893, 904, 916, 941, 946, 950, 956, 959, 965, 976, 987, 1003, 1004, 1020, 1038, 1043, 1061, 1072, 1077, 1086, 1094, 1110, 1122, 1147, 1166, 1176, 1186, 1198, 1211, 1230, 1242, 1249, 1266, 1279, 1294, 1296, 1301, 1305, 1315, 1326, 1329, 1342, 1343, 1351, 1371, 1380, 1384, 1388, 1398, 1400, 1401, 1407, 1417, 1428, 1443, 1482, 1485, 1488, 1488, 1492, 1492, 1495, 1498, 1504, 1511, 1513, 1517, 1517, 1526, 1527, 1617, 1648, 1676, 2982, 3010, 3016, 3016, 3020, 3023, 3025, 3026, 3030, 3031, 3034, 3040, 3061, 3062, 3072, 3079, 3083, 3089, 3090, 3093, 3098, 3102, 3110, 3113, 3115, 3142, 3166, 3188, 3200, 3211, 3844
Zero-point energy: 12.943 eV
Entropy at 298.15 K (vibrations below 60 cm^-1 counted as 60): 650.9 J/(mol K)
Rotational constants (GHz): 0.420, 0.134, 0.112

**CC(C)(C)[C@@H]1CCC[C@H](CCCc2ccccc2/C=N/O)C1, C20H31NO**

53
CC(C)(C)[C@@H]1CCC[C@H](CCCc2ccccc2/C=N/O)C1 C20H31NO
H -1.2317 0.3459 -1.5860
H 3.8362 -3.1701 1.7586
C 0.0089 2.8169 -1.6307
H 3.3251 0.8222 2.5112
H -0.1814 0.3876 -0.1754
H -1.4089 2.9416 -3.2723
C -2.4075 -1.2693 0.2842
H -2.9495 0.4830 2.3334
C -0.2627 -2.5182 -0.4148
H 0.5964 4.6439 -0.5874
H -0.0165 -5.1834 -0.5664
N 2.8168 -0.8370 1.8346
O 2.7680 0.5642 1.7733
H 1.3931 1.1315 -1.6189
C 1.3877 2.1985 -1.3928
H -0.8476 3.8979 0.8167
C 0.1265 4.3386 -1.5210
H 2.1227 2.6731 -2.0452
C -2.0067 2.3267 1.7068
C -0.8748 2.8088 0.8035
H 1.5389 -0.6819 0.2504
C -2.1086 0.8071 1.7155
H 0.7360 4.7245 -2.3393
H -3.1983 0.6645 -0.1054
C 0.8298 -4.7443 -0.0534
C -0.4376 2.4919 -3.0582
H -0.5146 1.4189 -3.2296
C 2.9934 -3.6251 1.2584
H 0.0813 2.4566 1.2054
H -1.2020 0.3972 2.1712
C -1.1789 -2.0732 0.7311
H -2.9508 2.7498 1.3496
H 1.7227 2.3261 -0.3633
H 3.7016 -5.6303 1.5079
H -3.2494 -1.5234 0.9326
H -1.8578 2.6998 2.7215
C -1.0484 2.2903 -0.6264
H -0.8471 -3.1121 -1.1203
H -0.5951 -1.5065 1.4601
H 0.2820 2.8882 -3.7764
H 1.7630 -6.6358 0.3278
H -1.5047 -2.9750 1.2534
H -2.6916 -1.5894 -0.7231
C 1.8294 -5.5641 0.4525
C 2.0872 -1.3422 0.9153
C 1.9869 -2.7959 0.7523
C 2.9160 -5.0010 1.1149
H 0.0989 -1.6521 -0.9707
C -1.1246 0.7620 -0.5820
H -2.0186 2.6609 -0.9862
C -2.2637 0.2564 0.3001
C 0.8860 -3.3567 0.0833
H -0.8556 4.8125 -1.5802

Vibrational wavenumbers, cm⁻¹: 20, 27, 35, 42, 63, 79, 96, 115, 132, 143, 161, 169, 222, 222, 252, 262, 268, 273, 298, 308, 324, 327, 338, 351, 360, 388, 408, 417, 419, 446, 467, 481, 489, 502, 537, 540, 579, 607, 644, 755, 761, 768, 772, 798, 820, 849, 853, 883, 886, 890, 897, 929, 946, 950, 952, 958, 961, 972, 982, 982, 1001, 1003, 1028, 1033, 1039, 1048, 1067, 1072, 1101, 1109, 1123, 1126, 1151, 1161, 1176, 1177, 1208, 1217, 1223, 1248, 1259, 1264, 1284, 1289, 1293, 1299, 1306, 1310, 1322, 1327, 1337, 1344, 1346, 1368, 1379, 1383, 1394, 1396, 1398, 1400, 1404, 1411, 1428, 1440, 1482, 1485, 1487, 1488, 1491, 1492, 1494, 1496, 1497, 1507, 1512, 1515, 1517, 1526, 1526, 1617, 1649, 1677, 2971, 2987, 3013, 3015, 3016, 3019, 3023, 3025, 3028, 3033, 3034, 3045, 3059, 3062, 3070, 3073, 3079, 3090, 3093, 3095, 3096, 3099, 3111, 3112, 3116, 3145, 3170, 3187, 3199, 3210, 3838
Zero-point energy: 12.934 eV
Entropy at 298.15 K (vibrations below 60 cm^-1 counted as 60): 651.2 J/(mol K)
Rotational constants (GHz): 0.430, 0.156, 0.143

**CC(C)(C)[C@@H]1CCC[C@H](CCCc2ccccc2/C=N\O)C1, C20H31NO**

53
CC(C)(C)[C@@H]1CCC[C@H](CCCc2ccccc2/C=N\O)C1 C20H31NO
C 2.5485 2.5322 -2.8976
C 4.0397 2.8769 -2.9185
H 1.1086 1.6785 -4.2958
H 1.1578 -1.3570 0.6909
H -0.9390 -1.4319 1.2955
C 2.8043 -0.4685 -0.3781
C -4.1044 -2.3703 5.0198
H 4.1423 0.5682 -1.6992
C 2.2393 1.6125 -1.6890
C -3.1077 -2.6731 2.8349
C -3.3864 -1.3314 2.5161
H 1.0252 -1.4703 -1.0571
C -2.4927 -3.5364 1.8117
C -1.4551 -0.4843 1.1327
H 3.4010 -1.3823 -0.3776
N -1.6214 -4.4675 1.9299
C -3.4718 -3.1788 4.0865
C 2.1774 1.8818 -4.2306
H 4.3649 3.2657 -1.9514
C -2.9641 -0.7227 1.2057
C 0.7609 1.2350 -1.5626
H 3.1219 0.1163 0.4907
C 3.0796 0.3338 -1.6456
H -4.8615 -0.4037 5.4372
H -1.5981 1.0507 -0.3562
H 0.4675 0.6206 -2.4214
H 2.5009 2.1978 -0.7959
H -3.2607 -4.2102 4.3198
H 4.6554 2.0125 -3.1622
C 1.3265 -0.8082 -0.2366
H 2.7138 0.9455 -4.3848
C -4.3717 -1.0412 4.7146
H -1.2988 -0.5480 -1.0116
C 1.7740 3.8452 -2.7595
H 2.4370 2.5501 -5.0532
C -4.0115 -0.5335 3.4730
H 2.0738 4.5396 -3.5457
H -2.7834 -3.3884 0.7789
H 1.9781 4.3187 -1.7972
H 0.1313 2.1260 -1.5809
C -1.0291 0.1294 -0.1934
H -3.4861 0.2272 1.0749
H -1.1613 0.1740 1.9552
H -0.5212 -5.3253 3.1482
O -1.1984 -4.6532 3.2525
H 2.8433 -0.2860 -2.5162
H 0.6984 3.6981 -2.8456
H -3.2656 -1.3570 0.3682
C 0.4607 0.4471 -0.2876
H 0.7282 1.0793 0.5695
H -4.3857 -2.7770 5.9806
H -4.2202 0.5015 3.2347
H 4.2352 3.6422 -3.6709

Vibrational wavenumbers, cm⁻¹: 12, 18, 23, 31, 44, 71, 87, 112, 123, 130, 168, 186, 194, 217, 234, 249, 268, 274, 283, 297, 306, 332, 342, 367, 384, 396, 419, 437, 451, 457, 460, 487, 495, 520, 536, 568, 596, 614, 701, 739, 760, 765, 768, 801, 833, 839, 854, 865, 886, 890, 903, 912, 938, 941, 948, 950, 952, 958, 975, 994, 1003, 1023, 1039, 1042, 1047, 1065, 1072, 1074, 1092, 1103, 1124, 1127, 1148, 1152, 1175, 1179, 1207, 1225, 1234, 1241, 1259, 1266, 1282, 1284, 1295, 1308, 1312, 1317, 1328, 1336, 1344, 1347, 1354, 1360, 1376, 1383, 1389, 1390, 1395, 1400, 1403, 1409, 1411, 1429, 1481, 1486, 1487, 1489, 1490, 1492, 1494, 1497, 1498, 1506, 1513, 1514, 1517, 1520, 1528, 1620, 1651, 1693, 2969, 2982, 2999, 3003, 3012, 3017, 3022, 3024, 3024, 3026, 3033, 3034, 3040, 3066, 3071, 3074, 3077, 3088, 3092, 3093, 3098, 3102, 3112, 3116, 3117, 3170, 3172, 3188, 3203, 3229, 3839
Zero-point energy: 12.936 eV
Entropy at 298.15 K (vibrations below 60 cm^-1 counted as 60): 656.5 J/(mol K)
Rotational constants (GHz): 0.621, 0.095, 0.087